## Bonds broken and formed (calculated, gas phase, 298.15 K, bond dissociation enthalpies in kcal/mol, ±0.4 kcal/mol)

C#CCF + BrBr → C#CBr + FCBr: ΔH 3.8 kcal/mol
  broken: C-C in C#CCF 122.9, Br-Br in BrBr 46.0
  formed: C-Br in C#CBr 95.3, C-Br in FCBr 69.8

CC(C)(C)CCON=O + [H][H] → CCON=O + CC(C)C: ΔH -8.8 kcal/mol
  broken: C-C in CC(C)(C)CCON=O 86.7, H-H in [H][H] 104.1
  formed: C-H in CCON=O 102.8, C-H in CC(C)C 96.8

CC(=O)OCBr + Cl → CC(=O)OCl + CBr: ΔH 39.8 kcal/mol
  broken: O-C in CC(=O)OCBr 84.4, Cl-H in Cl 103.0
  formed: O-Cl in CC(=O)OCl 47.0, C-H in CBr 100.6